Reaction energies (calculated, gas phase, 298.15 K, machine-learned potential, ±0.03 eV)

reaction	ΔH (eV)	ΔG (eV)
CCC(Cl)c1ccc(OC)cc1 + ClCl = CCC(Cl)c1ccc(OCCl)cc1 + Cl	-1.299	-1.263
CCC(Cl)c1ccncc1 + O[N+](=O)[O-] = CCC(Cl)c1ccncc1[N+](=O)[O-] + O	-1.123	-1.046
CCC(N)Cl + ClCl = CCC(N)(Cl)Cl + Cl	-1.188	-1.152